Deprotonation enthalpies, calculated (isolated molecules, 298.15 K, ±0.6 kcal/mol):

C=CC(Cc1ccccc1)OC=CCC(C)=O:

| ion formed | atom | deprotonation enthalpy (kcal/mol) |
| --- | --- | --- |
| C=CC(Cc1ccccc1)OC=C[CH-]C(C)=O | C | 354.2 |
| C=CC(Cc1ccccc1)OC=CCC([CH2-])=O | C | 363.5 |

C=CC(F)OC=CCC(=O)O:

| ion formed | atom | deprotonation enthalpy (kcal/mol) |
| --- | --- | --- |
| C=CC(F)OC=CCC(=O)[O-] | O | 341.1 |
| C=CC(F)OC=C[CH-]C(=O)O | C | 349.2 |